**Binding of pairs of molecules, computed (isolated molecules, best geometry found, against the relaxed molecules far apart, ±0.1 kcal/mol)**

{"pair": "N with CSSC", "binding_energy_kcal_per_mol": 3.5, "closest_contact": "H···H 2.54 Å"}
{"pair": "ClCC1CCC1 with Clc1ccccc1", "binding_energy_kcal_per_mol": 4.3, "closest_contact": "H···C 2.77 Å"}
{"pair": "C#CC(=O)OC with FC(F)F", "binding_energy_kcal_per_mol": 4.3, "closest_contact": "O···H 2.28 Å"}